# Calculated heats of reaction (isolated molecules, 298.15 K, ±3 kJ/mol)

reaction: reaction enthalpy (kJ/mol), ΔG (kJ/mol), log10 K
C=Cc1cc(SC)no1 + C (methane) -> C=C (ethylene) + CSc1cc(C)on1: 25, 20, -3.5
C=Cc1cc(SC)no1 + O (water) -> CSc1cc(CCO)on1: -31, 15, -2.6
C=Cc1cc(SC)no1 + O (water) -> CSc1cc(C(C)O)on1: -35, 11, -2.0
C=Cc1cc(SC)no1 + ClCl (chlorine) -> C=Cc1onc(SC)c1Cl + Cl (hydrogen chloride): -107, -105, 18.4
C=Cc1cc(SC)no1 + C=CC=C (1,3-butadiene) -> CSc1cc(C2CC=CCC2)on1: -160, -98, 17.2
C=Cc1cc(SC)no1 + ClCl (chlorine) -> C=Cc1cc(SCCl)no1 + Cl (hydrogen chloride): -104, -101, 17.6
C=Cc1cc(SC)no1 + O[N+](=O)[O-] (nitric acid) -> C=Cc1onc(SC)c1[N+](=O)[O-] + O (water): -106, -99, 17.3
C=Cc1cc(SC)no1 + OO (hydrogen peroxide) -> C=Cc1cc(S(C)=O)no1 + O (water): -193, -187, 32.8
NCC1CC(Br)CO1 -> NCC1C=CCO1 + Br (hydrogen bromide): 70, 24, -4.2
NCC1CC(Br)CO1 -> NCC1CC=CO1 + Br (hydrogen bromide): 57, 11, -1.9
NCC1CC(Br)CO1 + ClCl (chlorine) -> NCC1CC(Cl)(Br)CO1 + Cl (hydrogen chloride): -113, -110, 19.2
NCC1CC(Br)CO1 + ClCl (chlorine) -> NCC1CC(Br)C(Cl)O1 + Cl (hydrogen chloride): -141, -138, 24.2
NCC1CC(Br)CO1 + C (methane) -> CC1CC(Br)CO1 + CN (methylamine): 25, 16, -2.7
NCC1CC(Br)CO1 + Cl (hydrogen chloride) -> NCC1CC(Cl)CO1 + Br (hydrogen bromide): 7, 7, -1.2
NCC1CC(Br)CO1 + N (ammonia) -> NCC1CC(N)CO1 + Br (hydrogen bromide): 20, 22, -3.9
O=C(O)CCC(CO)Oc1ccccc1 -> O=CC(CCC(=O)O)Oc1ccccc1 + [H][H] (hydrogen): 82, 44, -7.8
O=C(O)CCC(CO)Oc1ccccc1 + C (methane) -> CC(CCC(=O)O)Oc1ccccc1 + CO (methanol): 26, 15, -2.5
O=C(O)CCC(CO)Oc1ccccc1 + C (methane) -> CC(=O)O (acetic acid) + CCC(CO)Oc1ccccc1: 13, -1, 0.2
O=C(O)CCC(CO)Oc1ccccc1 + CN (methylamine) -> CNC(=O)CCC(CO)Oc1ccccc1 + O (water): -31, -28, 4.9
O=C(O)CCC(CO)Oc1ccccc1 -> CCC(CO)Oc1ccccc1 + O=C=O (carbon dioxide): -25, -73, 12.8
O=C(O)CCC(CO)Oc1ccccc1 + CO (methanol) -> COC(=O)CCC(CO)Oc1ccccc1 + O (water): -15, -12, 2.1
O=C(O)CCC(CO)Oc1ccccc1 + ClCl (chlorine) -> O=C(O)CCC(CO)Oc1cccc(Cl)c1 + Cl (hydrogen chloride): -124, -121, 21.2
O=C(O)CCC(CO)Oc1ccccc1 + O[N+](=O)[O-] (nitric acid) -> O=C(O)CCC(CO)Oc1cccc([N+](=O)[O-])c1 + O (water): -124, -116, 20.3
C=Cc1ncc(Cl)cn1 + ClCl (chlorine) -> C=Cc1ncc(Cl)c(Cl)n1 + Cl (hydrogen chloride): -123, -120, 21.1
C=Cc1ncc(Cl)cn1 + Cl (hydrogen chloride) -> ClCCc1ncc(Cl)cn1: -54, -10, 1.7
C=Cc1ncc(Cl)cn1 + [H][H] (hydrogen) -> CCc1ncc(Cl)cn1: -120, -85, 14.9
C=Cc1ncc(Cl)cn1 + O (water) -> CC(O)c1ncc(Cl)cn1: -46, 1, -0.2
C=Cc1ncc(Cl)cn1 + BrBr (bromine) -> Clc1cnc(C(Br)CBr)nc1: -108, -61, 10.6
C=Cc1ncc(Cl)cn1 + O[N+](=O)[O-] (nitric acid) -> C=Cc1ncc(Cl)c([N+](=O)[O-])n1 + O (water): -93, -89, 15.6
C=Cc1ncc(Cl)cn1 + O (water) -> OCCc1ncc(Cl)cn1: -37, 11, -2.0
C=Cc1ncc(Cl)cn1 + Br (hydrogen bromide) -> Clc1cnc(CCBr)nc1: -63, -18, 3.2
C#CCC(N)CN + ClCl (chlorine) -> C#CCC(N)C(N)Cl + Cl (hydrogen chloride): -148, -145, 25.3
C#CCC(N)CN + ClCl (chlorine) -> C#CCC(N)(Cl)CN + Cl (hydrogen chloride): -156, -151, 26.4
C#CCC(N)CN + C (methane) -> C#CCC (ethylacetylene) + NCCN: 29, 19, -3.4
C#CCC(N)CN + C (methane) -> C#CCC(C)N + CN (methylamine): 22, 14, -2.4
C#CCC(N)CN + [H][H] (hydrogen) -> C=CCC(N)CN: -166, -130, 22.7
CC(=O)Nc1cnccc1S(C)(=O)=O + O[N+](=O)[O-] (nitric acid) -> CC(=O)Nc1cnc([N+](=O)[O-])cc1S(C)(=O)=O + O (water): -114, -108, 18.9
CC(=O)Nc1cnccc1S(C)(=O)=O + O[N+](=O)[O-] (nitric acid) -> CC(=O)Nc1cncc([N+](=O)[O-])c1S(C)(=O)=O + O (water): -82, -75, 13.2
CC(=O)Nc1cnccc1S(C)(=O)=O + ClCl (chlorine) -> CC(=O)Nc1cncc(Cl)c1S(C)(=O)=O + Cl (hydrogen chloride): -94, -91, 16.0
CC(=O)Nc1cnccc1S(C)(=O)=O + ClCl (chlorine) -> CC(=O)Nc1cnccc1S(=O)(=O)CCl + Cl (hydrogen chloride): -94, -91, 15.9
CC(=O)Nc1cnccc1S(C)(=O)=O + ClCl (chlorine) -> CS(=O)(=O)c1ccncc1NC(=O)CCl + Cl (hydrogen chloride): -107, -102, 17.8
CC(=O)Nc1cnccc1S(C)(=O)=O + O (water) -> CC(=O)O (acetic acid) + CS(=O)(=O)c1ccncc1N: -4, -9, 1.7
CC(=O)Nc1cnccc1S(C)(=O)=O + C (methane) -> CC (ethane) + CS(=O)(=O)c1ccncc1NC=O: 39, 38, -6.7
CC(=O)Nc1cnccc1S(C)(=O)=O + ClCl (chlorine) -> CC(=O)Nc1c(S(C)(=O)=O)ccnc1Cl + Cl (hydrogen chloride): -111, -107, 18.8